# Calculated conformers of CC(=O)Nc1nc2ccc([N+](=O)[O-])cc2[nH]1 (isolated molecules, atoms numbered as in the SMILES, hydrogens last, from a machine-learned potential, ±0.1 kcal/mol)

conformer: shape | relative energy (kcal/mol)
1: C1-C2-N4-C5 180°; C2-N4-C5-N6 -180°; C9-C10-N11-O12 0°; hydrogen bond N16-H···O3 2.02 Å | 0.00
2: C1-C2-N4-C5 0°; C2-N4-C5-N6 0°; C9-C10-N11-O12 180° | 7.72